One bond to hydrogen stretched or pressed: calculated positions (Å) and forces (eV/Å, ±0.009); atoms in the order of the SMILES, hydrogens last

molecule	bond	relaxed length (Å)	length (Å)	force on H, away from its neighbour (eV/Å)	energy above the relaxed shape (eV)
CC(=O)CNC(=O)NN	N9–H17	1.015	1.319	-5.118	1.073

CC(=O)CNC(=O)NN

atom x y z Fx Fy Fz
C1 0.072 0.099 3.373 0.012 -0.013 0.015
C2 -0.474 -0.232 2.014 0.008 0.023 0.021
O3 -1.585 -0.684 1.848 -0.024 -0.015 -0.007
C4 0.445 0.029 0.842 -0.012 -0.009 -0.041
N5 -0.167 -0.441 -0.371 0.030 0.013 0.020
C6 0.214 0.120 -1.559 -0.017 0.060 0.090
O7 1.170 0.865 -1.674 0.003 -0.059 0.045
N8 -0.587 -0.240 -2.628 0.293 0.293 -0.219
N9 -0.127 0.073 -3.924 4.362 -0.390 0.038
H10 0.473 1.112 3.386 -0.004 -0.002 -0.001
H11 -0.709 -0.007 4.119 0.008 0.005 -0.007
H12 0.895 -0.577 3.608 -0.010 0.004 -0.005
H13 1.403 -0.461 1.028 0.007 0.001 0.005
H14 0.656 1.101 0.791 0.001 -0.002 0.006
H15 -1.125 -0.739 -0.257 0.001 -0.006 -0.003
H16 -0.985 -1.163 -2.581 0.077 -0.061 -0.042
H17 1.188 0.159 -3.870 -5.129 -0.049 -0.032
H18 -0.454 1.005 -4.138 0.393 0.204 0.117